# Tautomeric equilibria (calculated, gas phase, 298.15 K, machine-learned potential, ±0.5 kcal/mol)

tautomer A	tautomer B	ΔH (A to B) (kcal/mol)	ΔG (A to B) (kcal/mol)
N=C(O)C(c1ccccc1)c1ccco1	NC(=O)C(c1ccccc1)c1ccco1	-11.7	-11.8
NC(O)=C(c1ccccc1)c1ccco1	NC(=O)C(c1ccccc1)c1ccco1	-12.0	-12.5
NC(O)=Cc1ccccc1	NC(=O)Cc1ccccc1	-20.3	-21.0
N=C(O)Cc1ccccc1	NC(=O)Cc1ccccc1	-11.1	-11.6
NC(c1ccccc1)=[N+]([O-])O	NC(c1ccccc1)[N+](=O)[O-]	-7.1	-7.0